Calculated geometry (isolated molecules, Å, at the energy minimum)

CC(=O)N(C)[C@H]1OCC[C@@](C)(CN)[C@@H]1N(C)C, C12H25N3O2

Rotational constants (GHz): 0.784, 0.337, 0.297

42
CC(=O)N(C)[C@H]1OCC[C@@](C)(CN)[C@@H]1N(C)C C12H25N3O2
C 0.2567 -2.3903 -3.7290
C 0.2640 -2.1806 -2.2342
O 0.0627 -3.1061 -1.4661
N 0.4610 -0.8897 -1.8021
C 0.9331 0.1376 -2.7182
C 0.6963 -0.6769 -0.3945
O 2.0849 -0.4187 -0.2605
C 2.4691 -0.3106 1.1031
C 1.7760 0.8648 1.7534
C 0.2491 0.7538 1.6674
C -0.2608 -0.3256 2.6238
C -0.3724 2.0981 2.0639
N -0.0573 2.4548 3.4506
C -0.1375 0.4772 0.1905
N -1.5856 0.3403 0.0131
C -2.0979 1.0423 -1.1483
C -2.1333 -1.0095 0.0518
H -0.5244 -1.7959 -4.2021
H 1.2089 -2.1017 -4.1722
H 0.0727 -3.4424 -3.9137
H 1.9577 -0.0451 -3.0428
H 0.9133 1.0963 -2.2108
H 0.2832 0.2042 -3.5870
H 0.4486 -1.6178 0.0982
H 2.2419 -1.2486 1.6222
H 3.5492 -0.1810 1.0982
H 2.0735 0.9618 2.7978
H 2.0991 1.7748 1.2395
H -1.3501 -0.3257 2.6570
H 0.0697 -1.3254 2.3442
H 0.1160 -0.1298 3.6277
H 0.0539 2.8728 1.4217
H -1.4454 2.0518 1.8591
H -0.6689 1.9604 4.0865
H -0.2337 3.4384 3.5998
H 0.1577 1.3811 -0.3512
H -3.1872 1.0531 -1.1026
H -1.8082 0.5753 -2.1009
H -1.7502 2.0748 -1.1453
H -1.9445 -1.5828 -0.8626
H -1.7285 -1.5735 0.8860
H -3.2126 -0.9358 0.1889

CC(=O)N(C)[C@H]1SCC[C@H]2CCC[C@@H]([Si](C)(C)C)C[C@H]21, C16H31NOSSi

Rotational constants (GHz): 0.334, 0.237, 0.174

51
CC(=O)N(C)[C@H]1SCC[C@H]2CCC[C@@H]([Si](C)(C)C)C[C@H]21 C16H31NOSSi
C -4.1542 1.4856 0.9618
C -2.8371 1.9432 0.3821
O -2.7706 2.4424 -0.7326
N -1.7249 1.7570 1.1525
C -1.8031 1.2068 2.4968
C -0.4686 2.2508 0.5960
S 0.6500 2.7765 1.9319
C 1.8983 3.4682 0.8251
C 2.4317 2.4289 -0.1470
C 1.3596 1.9031 -1.1042
C 1.9746 1.0083 -2.1898
C 2.7118 -0.2369 -1.6887
C 1.8397 -1.4793 -1.4820
C 0.4662 -1.2380 -0.8340
Si -0.2507 -2.8331 -0.1387
C -0.1414 -4.1934 -1.4171
C 0.6957 -3.3306 1.3973
C -2.0481 -2.5500 0.3093
C 0.4510 -0.1196 0.2258
C 0.1678 1.2563 -0.3846
H -4.1806 0.3982 1.0367
H -4.9383 1.8130 0.2884
H -4.3266 1.8942 1.9562
H -2.4812 0.3572 2.5212
H -2.1393 1.9486 3.2233
H -0.8204 0.8563 2.7983
H -0.7191 3.1487 0.0291
H 2.6884 3.8435 1.4740
H 1.4641 4.3180 0.2944
H 3.2340 2.8787 -0.7399
H 2.8763 1.6184 0.4315
H 0.9537 2.7805 -1.6235
H 2.6803 1.6268 -2.7498
H 1.1951 0.7154 -2.8991
H 3.4962 -0.4959 -2.4026
H 3.2327 -0.0004 -0.7602
H 2.4194 -2.1936 -0.8873
H 1.6761 -1.9617 -2.4488
H -0.2271 -0.9317 -1.6274
H 0.8940 -4.4049 -1.6870
H -0.5833 -5.1180 -1.0421
H -0.6740 -3.9170 -2.3289
H 1.7481 -3.5166 1.1774
H 0.2821 -4.2443 1.8274
H 0.6475 -2.5527 2.1612
H -2.1531 -1.7744 1.0704
H -2.5014 -3.4612 0.7032
H -2.6253 -2.2399 -0.5638
H 1.3845 -0.1193 0.7943
H -0.3382 -0.3228 0.9538
H -0.6120 1.1108 -1.1402

CC(=O)N(C)[C@H]1SCC[C@@H]2CCC[C@H]([Si](C)(C)C)C[C@H]21, C16H31NOSSi

Rotational constants (GHz): 0.355, 0.240, 0.178

51
CC(=O)N(C)[C@H]1SCC[C@@H]2CCC[C@H]([Si](C)(C)C)C[C@H]21 C16H31NOSSi
C -1.2910 -3.1679 -3.0194
C -1.4667 -2.0276 -2.0433
O -1.9640 -0.9712 -2.4121
N -1.0348 -2.2156 -0.7586
C -0.5182 -3.4870 -0.2941
C -1.3849 -1.1885 0.2211
S -2.5130 -1.8086 1.4960
C -1.3485 -2.4371 2.7236
C -0.3062 -1.3997 3.0841
C 0.5934 -0.9467 1.9304
C 1.6017 0.0299 2.5541
C 2.5660 0.8034 1.6590
C 1.8777 1.8953 0.8400
C 1.2907 1.4111 -0.4916
Si 0.0975 2.6626 -1.2533
C -1.4914 2.8012 -0.2710
C 0.9462 4.3322 -1.2687
C -0.3023 2.1425 -3.0012
C 0.7171 -0.0144 -0.4436
C -0.1961 -0.3479 0.7525
H -1.7861 -4.0736 -2.6726
H -0.2377 -3.3960 -3.1779
H -1.7295 -2.8515 -3.9590
H 0.2869 -3.3164 0.4162
H -0.1106 -4.0536 -1.1228
H -1.2966 -4.0774 0.1938
H -2.0085 -0.4970 -0.3423
H -1.9640 -2.6784 3.5900
H -0.8876 -3.3632 2.3808
H -0.8172 -0.5213 3.4879
H 0.3283 -1.7958 3.8821
H 1.1551 -1.8125 1.5596
H 1.0326 0.7671 3.1318
H 2.1797 -0.5412 3.2858
H 3.1216 0.1280 1.0025
H 3.3053 1.2688 2.3144
H 2.5848 2.7003 0.6312
H 1.0975 2.3423 1.4671
H 2.1206 1.3726 -1.2111
H -1.3085 3.0110 0.7844
H -2.0896 1.8912 -0.3402
H -2.0974 3.6185 -0.6672
H 1.1433 4.6944 -0.2587
H 0.3289 5.0765 -1.7743
H 1.9007 4.2803 -1.7961
H -0.8950 2.9085 -3.5047
H 0.6097 1.9954 -3.5834
H -0.8740 1.2130 -3.0214
H 0.1650 -0.1823 -1.3687
H 1.5326 -0.7448 -0.4544
H -0.6636 0.5712 1.1230

CC(=O)N(C)c1c(C(F)F)cc(N(C)N)cc1S(C)(=O)=O, C12H17F2N3O3S

Rotational constants (GHz): 0.336, 0.272, 0.172

38
CC(=O)N(C)c1c(C(F)F)cc(N(C)N)cc1S(C)(=O)=O C12H17F2N3O3S
C -0.1170 -2.2943 -3.5841
C -0.2174 -1.2053 -2.5484
O -0.7839 -0.1420 -2.7719
N 0.3481 -1.4701 -1.3384
C 1.0593 -2.7139 -1.0486
C 0.2981 -0.4712 -0.3221
C 1.2333 0.5592 -0.3152
C 2.2143 0.6469 -1.4510
F 2.9424 1.7892 -1.3751
F 3.1046 -0.3865 -1.3890
C 1.2470 1.5161 0.6913
C 0.3303 1.4567 1.7459
N 0.3959 2.3495 2.8143
C 1.2045 3.5431 2.6663
N -0.8375 2.5387 3.4738
C -0.6402 0.4471 1.7252
C -0.6502 -0.4925 0.7066
S -1.9881 -1.6646 0.7328
C -3.0980 -1.0060 -0.4701
O -2.6192 -1.5701 2.0157
O -1.5182 -2.9385 0.2698
H 0.9139 -2.6124 -3.7313
H -0.5219 -1.9106 -4.5138
H -0.6906 -3.1658 -3.2690
H 1.2410 -2.7547 0.0199
H 2.0149 -2.7456 -1.5709
H 0.4484 -3.5719 -1.3116
H 1.7313 0.6190 -2.4258
H 1.9811 2.3022 0.6329
H 1.1865 4.0791 3.6113
H 0.8342 4.2052 1.8734
H 2.2370 3.2787 2.4518
H -1.2959 3.3742 3.1182
H -0.6481 2.6774 4.4569
H -1.3831 0.3952 2.5042
H -3.4823 -0.0612 -0.0961
H -3.8985 -1.7372 -0.5647
H -2.5760 -0.8629 -1.4130

CC(=O)N(C)c1cc(OC(=O)c2nnn[nH]2)c(B(O)O)nn1, C9H10BN7O5

Rotational constants (GHz): 0.550, 0.144, 0.123

32
CC(=O)N(C)c1cc(OC(=O)c2nnn[nH]2)c(B(O)O)nn1 C9H10BN7O5
C -3.7398 1.0733 2.1030
C -3.5849 2.0164 0.9428
O -4.4888 2.7476 0.5973
N -2.3940 2.0186 0.2041
C -2.3890 2.8141 -1.0201
C -1.2624 1.2667 0.4969
C -0.4535 0.7828 -0.5441
C 0.6535 0.0727 -0.1750
O 1.5136 -0.3722 -1.1653
C 1.6029 -1.7043 -1.3181
O 0.9055 -2.5208 -0.7845
C 2.6663 -2.0687 -2.2697
N 3.4502 -1.3041 -2.9939
N 4.2372 -2.1581 -3.6946
N 3.9520 -3.3908 -3.4147
N 2.9624 -3.3504 -2.5211
C 0.9373 -0.1390 1.1777
B 2.1813 -0.8813 1.8033
O 2.2760 -0.9588 3.1478
O 3.1386 -1.4125 0.9974
N 0.1047 0.3559 2.1019
N -0.9693 1.0609 1.7823
H -4.8046 0.9961 2.2974
H -3.3177 0.0932 1.8971
H -3.2293 1.4674 2.9769
H -2.7382 2.2371 -1.8770
H -1.3819 3.1761 -1.2087
H -3.0597 3.6526 -0.8755
H -0.6918 0.9387 -1.5847
H 2.5547 -4.1854 -2.1350
H 1.5171 -0.5175 3.5500
H 3.8515 -1.8061 1.5065

CC(=O)N(C)c1cnn([C@H](N)[Si](C)(C)C)n1, C9H19N5OSi

Rotational constants (GHz): 1.008, 0.245, 0.227

35
CC(=O)N(C)c1cnn([C@H](N)[Si](C)(C)C)n1 C9H19N5OSi
C 1.2888 4.9783 -0.6394
C 0.9087 3.9035 0.3509
O 0.7106 4.1693 1.5218
N 0.7946 2.6171 -0.1248
C 1.0355 2.2365 -1.5084
C 0.4891 1.5712 0.7475
C 0.1670 1.5430 2.1140
N -0.0451 0.2687 2.4534
N 0.1361 -0.4071 1.3355
C 0.0558 -1.8676 1.2640
N 1.3417 -2.5254 1.2201
Si -1.0417 -2.4552 -0.1836
C -1.5554 -4.1972 0.2335
C -2.5169 -1.3212 -0.2853
C -0.0512 -2.4285 -1.7632
N 0.4641 0.3223 0.2743
H 0.5332 5.0872 -1.4162
H 1.3648 5.9058 -0.0835
H 2.2422 4.7647 -1.1200
H 1.1394 3.1225 -2.1201
H 1.9377 1.6312 -1.5886
H 0.1993 1.6454 -1.8749
H 0.0861 2.3441 2.8192
H -0.4390 -2.1417 2.1962
H 1.8532 -2.2600 0.3895
H 1.9068 -2.2874 2.0251
H -0.6770 -4.8239 0.3887
H -2.1479 -4.6352 -0.5710
H -2.1559 -4.2264 1.1437
H -2.2096 -0.3058 -0.5363
H -3.2179 -1.6629 -1.0482
H -3.0504 -1.2842 0.6655
H 0.3232 -1.4254 -1.9664
H 0.7976 -3.1116 -1.7063
H -0.6678 -2.7437 -2.6065